Isomers, calculated (isolated molecules, 298.15 K)

**C5H7F3O (±1.7 kJ/mol)**

isomer: enthalpy above the lowest of these (kJ/mol)
- C=CCCOC(F)(F)F: 11.3
- FC(F)(F)CC[C@@H]1CO1: 47.7
- O=C(CCF)CC(F)F: 0.0

**C16H24ClN3O (±1.3 kJ/mol)**

- CC(C)(C(=O)NC1CCCCC1)[C@@H]1C[C@@H](Cl)c2cn[nH]c21: 0.0
- CC(C)(C(=O)NC1CCCCC1)[C@@H]1C[C@H](Cl)c2cn[nH]c21: 0.1

**C10H12F9N (±1.3 kJ/mol)**

- N[C@@H]1CCC[C@](CC(F)(F)F)(C(F)F)[C@]1(F)C(F)(F)F: 0.9
- N[C@@H]1CCC[C@](CC(F)(F)F)(C(F)F)[C@@]1(F)C(F)(F)F: 7.6
- N[C@@H]1CCC[C@@](CC(F)(F)F)(C(F)F)[C@@]1(F)C(F)(F)F: 3.1
- N[C@@H]1CCC[C@@](CC(F)(F)F)(C(F)F)[C@]1(F)C(F)(F)F: 0.0

**C11H15N7O2 (±4 kJ/mol)**

- CNc1cc(NO)c([C@@H](N)NC(=O)c2cc[nH]n2)cn1: 19.5
- Cc1ccc(N)c(C(=O)N(CO)c2[nH]nnc2NN)c1: 27.7
- COC(=O)c1cnc2nncnc2c1N(C)CCNN: 159.9
- O=C(Nc1nc(CNc2nnc[nH]2)no1)C1CCCC1: 0.0